## Calculated electron affinities of radicals (isolated molecules, 298.15 K, ±0.02 eV)

| radical | anion | electron affinity (eV) |
| --- | --- | --- |
| C[N]C1CCCCC1 | C[N-]C1CCCCC1 | 0.763 |
| C[N]C1CCCCC(NC)CC1 | C[N-]C1CCCCC(NC)CC1 | 0.883 |